# Geometry (computed, gas phase, Å, at the energy minimum)

15
C5H6FNO2
H -0.760 -0.304 1.838
H 1.816 -0.672 2.275
C 0.827 -0.389 0.407
O -2.449 -0.872 0.025
H 2.180 0.857 1.494
C -1.586 -0.044 -0.108
C 2.013 -0.204 1.311
H -0.952 -0.623 -2.562
H 2.894 -0.647 0.858
N -1.544 0.851 -1.195
F -1.239 1.190 -3.373
C -0.491 0.185 0.902
O 0.898 -0.971 -0.652
C -1.243 0.391 -2.316
H -0.364 1.251 1.095
SMILES: CC(=O)CC(=O)/N=C/F

15
C5H6FNO2
C -1.160 0.633 -0.587
N -2.098 -0.276 -0.048
C -0.006 -0.044 -1.297
H 2.465 0.006 1.163
H 0.467 0.701 -1.932
H 2.640 0.736 -0.451
H 1.391 1.332 0.627
C 1.931 0.436 0.322
C 0.974 -0.570 -0.251
H -2.726 -1.324 1.609
C -2.038 -0.634 1.143
H -0.372 -0.888 -1.875
O 0.941 -1.727 0.097
O -1.305 1.824 -0.520
F -1.103 -0.205 2.000
SMILES: CC(=O)CC(=O)/N=C\F

21
C4H11BO4S
H 0.199 -0.394 -2.098
H 1.563 -0.974 1.646
H 0.809 1.504 -0.611
O 1.641 1.269 1.277
C 0.765 0.821 0.242
O 1.200 -1.463 0.899
O -1.295 -2.419 0.244
H 2.464 1.551 0.867
C 1.193 -0.571 -0.211
H -2.101 2.789 1.433
H -1.070 3.076 0.021
C 0.340 -1.153 -1.326
H -0.528 -2.329 0.822
H 2.225 -0.454 -0.567
H 0.912 -1.957 -1.801
O -2.041 -1.767 -1.883
C -1.118 2.614 1.005
H -0.359 3.035 1.660
B -1.061 -1.783 -0.934
S -0.912 0.829 0.885
H -2.825 -2.227 -1.573
SMILES: CS[C@@H](O)[C@@H](O)CB(O)O